**Calculated reaction enthalpies from bond strengths (gas phase, 298.15 K, bond dissociation enthalpies in kJ/mol, from a machine-learned potential, ±2 kJ/mol)**

CC(=O)COC(=O)C(O)Br + CCl -> CC(=O)COC(C)=O + OC(Cl)Br
Broken: C-C in CC(=O)COC(=O)C(O)Br 377.7, C-Cl in CCl 349.7
Formed: C-C in CC(=O)COC(C)=O 402.0, C-Cl in OC(Cl)Br 331.5
ΔH = 727.4 - 733.5 = -6.1 kJ/mol